**Geometry, computed (isolated molecules, Å, at the energy minimum)**

C/C(=N/O)c1c(Cl)nnnc1B(O)O, C5H6BClN4O3

20
C/C(=N/O)c1c(Cl)nnnc1B(O)O
C -1.8393 0.9200 1.1809
C -0.7102 1.0343 0.2106
N -0.8446 1.8148 -0.7951
O 0.2953 1.7985 -1.6065
C 0.5111 0.2206 0.4337
C 1.5142 0.6203 1.3082
Cl 1.4053 2.1268 2.1241
N 2.5907 -0.1036 1.5648
N 2.7341 -1.2810 0.9686
N 1.8363 -1.7218 0.1217
C 0.7297 -1.0072 -0.1789
B -0.2144 -1.7507 -1.2368
O -1.3147 -1.2006 -1.7982
O 0.1124 -3.0141 -1.5682
H -2.2148 -0.1037 1.2010
H -2.6410 1.5951 0.8955
H -1.4944 1.1687 2.1844
H 0.0735 2.4332 -2.2927
H -1.4537 -0.2738 -1.5974
H 0.9246 -3.2757 -1.1197

Rotational constants (GHz): 0.822, 0.568, 0.398

C/C(=N\O)c1c(Cl)nnnc1B(O)O, C5H6BClN4O3

20
C/C(=N\O)c1c(Cl)nnnc1B(O)O
C -0.1497 1.9474 1.1983
C -0.1796 0.4606 1.0486
N -1.0271 -0.3214 1.5993
O -1.9327 0.3985 2.3792
C 0.7976 -0.2348 0.1806
C 2.1345 -0.3902 0.5340
Cl 2.7296 0.2776 1.9996
N 3.0147 -1.0548 -0.1968
N 2.6203 -1.6179 -1.3324
N 1.3860 -1.4892 -1.7532
C 0.4652 -0.8009 -1.0433
B -0.9325 -0.7097 -1.7925
O -1.8738 0.1617 -1.3598
O -1.1224 -1.4712 -2.8915
H -0.2633 2.2220 2.2442
H 0.7788 2.3582 0.8114
H -0.9862 2.3753 0.6451
H -2.4852 -0.2962 2.7443
H -2.6521 0.1559 -1.9221
H -0.3223 -1.9710 -3.0928

Rotational constants (GHz): 0.713, 0.602, 0.357